Calculated effects of one substituent (gas phase, 298.15 K, ±0.6 kcal/mol)

**Bond dissociation enthalpy**

{"substituent": "phenyl", "molecule": "N#CCNC(=O)OCc1ccccc1", "product": "N#CCN[C]=O + [O]Cc1ccccc1", "bond_dissociation_enthalpy_kcal_per_mol": 101.0}
{"substituent": "cyano", "molecule": "N#CCNC(=O)OCC#N", "product": "N#CCN[C]=O + N#CC[O]", "bond_dissociation_enthalpy_kcal_per_mol": 100.4}
{"substituent": "methoxy", "molecule": "COCOC(=O)NCC#N", "product": "COC[O] + N#CCN[C]=O", "bond_dissociation_enthalpy_kcal_per_mol": 98.0}
{"substituent": "acetamido", "molecule": "CC(=O)NCOC(=O)NCC#N", "product": "CC(=O)NC[O] + N#CCN[C]=O", "bond_dissociation_enthalpy_kcal_per_mol": 102.3}
{"substituent": "methylthio", "molecule": "CSCOC(=O)NCC#N", "product": "CSC[O] + N#CCN[C]=O", "bond_dissociation_enthalpy_kcal_per_mol": 98.0}
{"substituent": "carbamoyl", "molecule": "N#CCNC(=O)OCC(N)=O", "product": "N#CCN[C]=O + NC(=O)C[O]", "bond_dissociation_enthalpy_kcal_per_mol": 98.6}
{"substituent": "acetyl", "molecule": "CC(=O)COC(=O)NCC#N", "product": "CC(=O)C[O] + N#CCN[C]=O", "bond_dissociation_enthalpy_kcal_per_mol": 100.0}
{"substituent": "dimethylamino", "molecule": "CN(C)COC(=O)NCC#N", "product": "CN(C)C[O] + N#CCN[C]=O", "bond_dissociation_enthalpy_kcal_per_mol": 101.2}
{"substituent": "ethynyl", "molecule": "C#CCOC(=O)NCC#N", "product": "C#CC[O] + N#CCN[C]=O", "bond_dissociation_enthalpy_kcal_per_mol": 100.5}
{"substituent": "amino", "molecule": "N#CCNC(=O)OCN", "product": "N#CCN[C]=O + NC[O]", "bond_dissociation_enthalpy_kcal_per_mol": 100.2}
{"substituent": "bromo", "molecule": "N#CCNC(=O)OCBr", "product": "N#CCN[C]=O + [O]CBr", "bond_dissociation_enthalpy_kcal_per_mol": 97.1}
{"substituent": "methyl", "molecule": "CCOC(=O)NCC#N", "product": "CC[O] + N#CCN[C]=O", "bond_dissociation_enthalpy_kcal_per_mol": 101.0}

{"substituent": "ethynyl", "molecule": "C#Cc1cccc(NCNC(C)=O)c1", "product": "C#Cc1cccc([NH])c1 + [CH2]NC(C)=O", "bond_dissociation_enthalpy_kcal_per_mol": 71.0}
{"substituent": "cyclopropyl", "molecule": "CC(=O)NCNc1cccc(C2CC2)c1", "product": "[CH2]NC(C)=O + [NH]c1cccc(C2CC2)c1", "bond_dissociation_enthalpy_kcal_per_mol": 69.4}
{"substituent": "nitro", "molecule": "CC(=O)NCNc1cccc([N+](=O)[O-])c1", "product": "[CH2]NC(C)=O + [NH]c1cccc([N+](=O)[O-])c1", "bond_dissociation_enthalpy_kcal_per_mol": 72.1}
{"substituent": "hydroxy", "molecule": "CC(=O)NCNc1cccc(O)c1", "product": "[CH2]NC(C)=O + [NH]c1cccc(O)c1", "bond_dissociation_enthalpy_kcal_per_mol": 69.9}
{"substituent": "tert-butyl", "molecule": "CC(=O)NCNc1cccc(C(C)(C)C)c1", "product": "[CH2]NC(C)=O + CC(C)(C)c1cccc([NH])c1", "bond_dissociation_enthalpy_kcal_per_mol": 70.0}
{"substituent": "vinyl", "molecule": "C=Cc1cccc(NCNC(C)=O)c1", "product": "C=Cc1cccc([NH])c1 + [CH2]NC(C)=O", "bond_dissociation_enthalpy_kcal_per_mol": 70.6}
{"substituent": "carbamoyl", "molecule": "CC(=O)NCNc1cccc(C(N)=O)c1", "product": "[CH2]NC(C)=O + [NH]c1cccc(C(N)=O)c1", "bond_dissociation_enthalpy_kcal_per_mol": 72.3}
{"substituent": "bromo", "molecule": "CC(=O)NCNc1cccc(Br)c1", "product": "[CH2]NC(C)=O + [NH]c1cccc(Br)c1", "bond_dissociation_enthalpy_kcal_per_mol": 71.5}
{"substituent": "trifluoromethyl", "molecule": "CC(=O)NCNc1cccc(C(F)(F)F)c1", "product": "[CH2]NC(C)=O + [NH]c1cccc(C(F)(F)F)c1", "bond_dissociation_enthalpy_kcal_per_mol": 72.2}
{"substituent": "methoxy", "molecule": "COc1cccc(NCNC(C)=O)c1", "product": "COc1cccc([NH])c1 + [CH2]NC(C)=O", "bond_dissociation_enthalpy_kcal_per_mol": 70.2}
{"substituent": "chloro", "molecule": "CC(=O)NCNc1cccc(Cl)c1", "product": "[CH2]NC(C)=O + [NH]c1cccc(Cl)c1", "bond_dissociation_enthalpy_kcal_per_mol": 71.2}
{"substituent": "phenyl", "molecule": "CC(=O)NCNc1cccc(-c2ccccc2)c1", "product": "[CH2]NC(C)=O + [NH]c1cccc(-c2ccccc2)c1", "bond_dissociation_enthalpy_kcal_per_mol": 69.6}

**Esterification with methanol with CO**

{"substituent": "fluoro", "molecule": "O=C(O)N(F)[SiH3]", "product": "COC(=O)N(F)[SiH3] + O", "reaction_enthalpy_kcal_per_mol": -4.7}
{"substituent": "4-methoxyphenyl", "molecule": "COc1ccc(N([SiH3])C(=O)O)cc1", "product": "COC(=O)N([SiH3])c1ccc(OC)cc1 + O", "reaction_enthalpy_kcal_per_mol": -4.6}
{"substituent": "nitro", "molecule": "O=C(O)N([SiH3])[N+](=O)[O-]", "product": "COC(=O)N([SiH3])[N+](=O)[O-] + O", "reaction_enthalpy_kcal_per_mol": -2.0}
{"substituent": "H", "molecule": "O=C(O)N[SiH3]", "product": "COC(=O)N[SiH3] + O", "reaction_enthalpy_kcal_per_mol": -4.5}
{"substituent": "tert-butyl", "molecule": "CC(C)(C)N([SiH3])C(=O)O", "product": "COC(=O)N([SiH3])C(C)(C)C + O", "reaction_enthalpy_kcal_per_mol": -4.9}
{"substituent": "cyano", "molecule": "N#CN([SiH3])C(=O)O", "product": "COC(=O)N([SiH3])C#N + O", "reaction_enthalpy_kcal_per_mol": -5.7}